## Bond strengths of CCC(=O)COS(C)(=O)=O, calculated (gas phase, 298.15 K, ±0.5 kcal/mol)

bond: radicals formed, bond dissociation enthalpy (kcal/mol)
C-C: [CH3] (methyl radical) + [CH2]C(=O)COS(C)(=O)=O, 85.1
C-C: [CH2]C (ethyl radical) + CS(=O)(=O)OC[C]=O, 85.7
C-C: CC[C]=O + [CH2]OS(C)(=O)=O, 83.1
C-O: [CH2]C(=O)CC + CS([O])(=O)=O, 81.0
O-S: CCC(=O)C[O] + C[S](=O)=O, 80.7
C-S: CCC(=O)CO[S](=O)=O + [CH3] (methyl radical), 78.3
C-H: [CH2]CC(=O)COS(C)(=O)=O + [H] (hydrogen atom), 101.9
C-H: C[CH]C(=O)COS(C)(=O)=O + [H] (hydrogen atom), 91.5
C-H: CCC(=O)[CH]OS(C)(=O)=O + [H] (hydrogen atom), 93.0
C-H: [CH2]S(=O)(=O)OCC(=O)CC + [H] (hydrogen atom), 104.7